Conformers (calculated, isolated molecules, atoms numbered as in the SMILES, hydrogens last, machine-learned potential, ±0.4 kJ/mol):

CC(=O)COC(=O)OCNC(C)=O:

conformer	shape	ΔE (kJ/mol)
1	C1-C2-C4-O5 -177°; C2-C4-O5-C6 68°; C4-O5-C6-O7 10°; O5-C6-O8-C9 173°; C6-O8-C9-N10 -65°	0.0
2	C1-C2-C4-O5 -13°; C2-C4-O5-C6 167°; C4-O5-C6-O7 -1°; O5-C6-O8-C9 -180°; C6-O8-C9-N10 -68°	6.1
3	C1-C2-C4-O5 175°; C2-C4-O5-C6 -72°; C4-O5-C6-O7 -7°; O5-C6-O8-C9 180°; C6-O8-C9-N10 179°	11.9
4	C1-C2-C4-O5 -175°; C2-C4-O5-C6 69°; C4-O5-C6-O7 10°; O5-C6-O8-C9 177°; C6-O8-C9-N10 -169°	15.3
5	C1-C2-C4-O5 176°; C2-C4-O5-C6 -71°; C4-O5-C6-O7 -8°; O5-C6-O8-C9 -178°; C6-O8-C9-N10 179°	17.0

CP(C)/N=C\C=C/B(O)O:

conformer	shape	ΔE (kJ/mol)
1	C1-P2-N4-C5 175°; N4-C5-C6-C7 -171°; C6-C7-B8-O9 -175°; C7-B8-O9-H20 0°; C7-B8-O10-H21 -180°	0.0
2	C1-P2-N4-C5 -70°; N4-C5-C6-C7 162°; C6-C7-B8-O9 -31°; C7-B8-O9-H20 -3°; C7-B8-O10-H21 179°	1.0
3	C1-P2-N4-C5 174°; N4-C5-C6-C7 -171°; C6-C7-B8-O9 -179°; C7-B8-O9-H20 -180°; C7-B8-O10-H21 -180°	9.8